Computed bond dissociation enthalpies of O=Cc1cccc(CCc2ccccc2)c1 (isolated molecules, 298.15 K, machine-learned potential, ±0.6 kcal/mol):

bond	radicals formed	bond dissociation enthalpy (kcal/mol)
C-H	O=Cc1[c]ccc(CCc2ccccc2)c1 + hydrogen atom, [H]	113.7
C-H	O=Cc1[c]c(CCc2ccccc2)ccc1 + hydrogen atom, [H]	113.4
C-H	O=Cc1cccc(CCc2cc[c]cc2)c1 + hydrogen atom, [H]	113.0
C-H	O=Cc1c[c]cc(CCc2ccccc2)c1 + hydrogen atom, [H]	112.7
C-H	O=Cc1cc[c]c(CCc2ccccc2)c1 + hydrogen atom, [H]	112.6
C-H	O=Cc1cccc(CCc2c[c]ccc2)c1 + hydrogen atom, [H]	112.5
C-H	O=Cc1cccc(CCc2[c]cccc2)c1 + hydrogen atom, [H]	112.4
C-C	O=Cc1c[c]ccc1 + [CH2]Cc1ccccc1	104.9
C-C	[CH2]Cc1cccc(C=O)c1 + phenyl radical, [c]1ccccc1	104.5
C-C	formyl radical, [CH]=O + [c]1cccc(CCc2ccccc2)c1	99.5
C-H	O=[C]c1cccc(CCc2ccccc2)c1 + hydrogen atom, [H]	91.1
C-H	O=Cc1cccc([CH]Cc2ccccc2)c1 + hydrogen atom, [H]	89.6
C-H	O=Cc1cccc(C[CH]c2ccccc2)c1 + hydrogen atom, [H]	89.5
C-C	[CH2]c1cccc(C=O)c1 + benzyl radical, [CH2]c1ccccc1	66.9